# Vibrations (calculated, isolated molecules, harmonic)

## C=C[C@]12CCSC[C@@]1(S(C)(=O)=O)[C@H](NN)c1c(OCC)ncnc12, C15H22N4O3S2

Harmonic vibrations (cm^-1): 31, 47, 65, 75, 97, 99, 113, 128, 137, 161, 164, 185, 192, 204, 220, 222, 236, 253, 264, 272, 282, 289, 314, 322, 337, 347, 360, 388, 402, 429, 458, 481, 491, 503, 522, 542, 569, 586, 613, 647, 674, 694, 715, 725, 758, 769, 801, 811, 811, 820, 845, 856, 886, 910, 937, 953, 962, 976, 978, 983, 989, 1016, 1020, 1036, 1044, 1048, 1078, 1098, 1116, 1125, 1130, 1162, 1168, 1178, 1188, 1205, 1213, 1247, 1259, 1265, 1294, 1296, 1317, 1325, 1328, 1338, 1338, 1347, 1355, 1359, 1376, 1388, 1397, 1420, 1449, 1458, 1463, 1472, 1478, 1481, 1493, 1494, 1504, 1508, 1520, 1525, 1624, 1639, 1683, 1688, 3030, 3050, 3056, 3059, 3068, 3071, 3088, 3102, 3125, 3127, 3132, 3136, 3153, 3155, 3163, 3170, 3186, 3190, 3243, 3438, 3538, 3563
Zero-point energy: 985 kJ/mol
Entropy at 298.15 K (vibrations below 60 cm^-1 counted as 60): 657.1 J/(mol K)
Rotational constants (GHz): 0.332, 0.188, 0.171

## C=C[C@]12CCSC[C@@]1(S(C)(=O)=O)[C@@H](NN)c1c(OCC)ncnc12, C15H22N4O3S2

Harmonic vibrations (cm^-1): 29, 38, 71, 78, 86, 90, 97, 113, 133, 143, 161, 172, 179, 203, 216, 233, 243, 254, 264, 267, 271, 274, 290, 312, 331, 349, 365, 371, 384, 420, 450, 453, 474, 492, 531, 537, 557, 580, 629, 653, 674, 699, 714, 740, 758, 765, 794, 806, 818, 826, 849, 873, 888, 901, 940, 946, 972, 975, 983, 986, 989, 1012, 1024, 1035, 1047, 1053, 1084, 1120, 1131, 1137, 1146, 1168, 1178, 1183, 1187, 1192, 1226, 1258, 1259, 1264, 1289, 1303, 1311, 1315, 1324, 1336, 1340, 1348, 1349, 1359, 1376, 1379, 1388, 1426, 1447, 1452, 1463, 1470, 1479, 1486, 1490, 1496, 1503, 1507, 1512, 1529, 1622, 1630, 1678, 1684, 3051, 3053, 3056, 3058, 3068, 3070, 3070, 3103, 3114, 3127, 3134, 3135, 3141, 3153, 3164, 3176, 3181, 3191, 3243, 3467, 3524, 3573
Zero-point energy: 984 kJ/mol
Entropy at 298.15 K (vibrations below 60 cm^-1 counted as 60): 665.1 J/(mol K)
Rotational constants (GHz): 0.313, 0.191, 0.164

## Nc1ccc(/C=N\c2nnn[nH]2)c2c(CCO)cc(NO)cc12, C14H15N7O2

Harmonic vibrations (cm^-1): 26, 51, 57, 70, 88, 105, 118, 131, 141, 160, 174, 191, 237, 242, 266, 295, 320, 330, 358, 360, 375, 381, 412, 435, 448, 469, 518, 522, 547, 560, 579, 621, 625, 645, 669, 679, 693, 699, 733, 765, 796, 818, 832, 846, 866, 874, 884, 889, 896, 962, 968, 994, 1003, 1019, 1038, 1054, 1074, 1078, 1084, 1089, 1102, 1120, 1168, 1191, 1200, 1231, 1254, 1258, 1273, 1283, 1317, 1356, 1357, 1379, 1387, 1392, 1395, 1407, 1423, 1432, 1446, 1448, 1492, 1498, 1505, 1514, 1562, 1579, 1628, 1638, 1669, 1678, 1694, 3036, 3062, 3110, 3117, 3154, 3172, 3180, 3195, 3240, 3452, 3517, 3568, 3668, 3794, 3824
Zero-point energy: 781 kJ/mol
Entropy at 298.15 K (vibrations below 60 cm^-1 counted as 60): 603.0 J/(mol K)
Rotational constants (GHz): 0.477, 0.176, 0.146

## CS(=O)(=O)C1CCN(O)CC1, C6H13NO3S

Harmonic vibrations (cm^-1): 52, 78, 148, 192, 212, 234, 251, 283, 288, 305, 351, 382, 439, 452, 489, 513, 522, 584, 770, 784, 810, 825, 904, 952, 968, 975, 987, 1021, 1056, 1061, 1124, 1133, 1170, 1178, 1200, 1244, 1290, 1292, 1306, 1325, 1351, 1366, 1366, 1376, 1379, 1397, 1408, 1461, 1467, 1486, 1501, 1506, 1523, 2972, 2977, 3045, 3056, 3064, 3064, 3108, 3111, 3112, 3124, 3167, 3180, 3830
Zero-point energy: 530 kJ/mol
Entropy at 298.15 K (vibrations below 60 cm^-1 counted as 60): 434.5 J/(mol K)
Rotational constants (GHz): 2.343, 0.538, 0.493

## C#CC[Si@](CF)(CCN)/C(=N/[C@@]1(NC(C)=O)C[C@@H]1F)c1ncn[nH]1, C14H20F2N6OSi

Harmonic vibrations (cm^-1): 10, 22, 31, 46, 52, 57, 70, 76, 89, 96, 107, 128, 130, 136, 140, 159, 173, 180, 194, 208, 216, 228, 251, 259, 290, 323, 333, 352, 371, 373, 426, 462, 470, 486, 496, 554, 568, 587, 625, 628, 634, 646, 653, 671, 681, 695, 723, 749, 755, 780, 791, 821, 847, 888, 902, 908, 932, 936, 952, 961, 979, 986, 998, 1006, 1035, 1038, 1059, 1061, 1081, 1093, 1104, 1114, 1133, 1144, 1164, 1176, 1184, 1213, 1215, 1227, 1246, 1305, 1306, 1322, 1344, 1345, 1350, 1367, 1402, 1416, 1417, 1421, 1444, 1452, 1469, 1471, 1480, 1485, 1488, 1493, 1517, 1599, 1625, 1664, 1761, 2163, 3021, 3024, 3041, 3052, 3057, 3070, 3090, 3092, 3118, 3126, 3148, 3156, 3172, 3206, 3263, 3273, 3460, 3495, 3559, 3579
Zero-point energy: 901 kJ/mol
Entropy at 298.15 K (vibrations below 60 cm^-1 counted as 60): 728.0 J/(mol K)
Rotational constants (GHz): 0.290, 0.179, 0.154

## c1ccc(CS[C@H]2CC[C@H]3CCC[C@H]32)cc1, C15H20S

Harmonic vibrations (cm^-1): 21, 40, 44, 75, 104, 133, 187, 203, 239, 290, 331, 349, 378, 397, 411, 478, 525, 562, 572, 581, 627, 680, 707, 715, 759, 781, 790, 824, 858, 859, 885, 902, 906, 915, 935, 938, 959, 968, 987, 999, 1005, 1018, 1031, 1032, 1049, 1065, 1088, 1096, 1117, 1140, 1170, 1180, 1198, 1202, 1211, 1220, 1225, 1234, 1268, 1272, 1281, 1303, 1312, 1328, 1333, 1334, 1341, 1346, 1350, 1360, 1361, 1377, 1469, 1488, 1490, 1493, 1497, 1505, 1514, 1531, 1633, 1652, 3025, 3030, 3034, 3039, 3043, 3045, 3050, 3054, 3071, 3092, 3094, 3096, 3103, 3104, 3110, 3167, 3176, 3186, 3195, 3206
Zero-point energy: 831 kJ/mol
Entropy at 298.15 K (vibrations below 60 cm^-1 counted as 60): 501.4 J/(mol K)
Rotational constants (GHz): 0.889, 0.281, 0.270